Computed conformers of COC/N=C/CCN (isolated molecules, atoms numbered as in the SMILES, hydrogens last, ±0.1 kcal/mol):

conformer	shape	ΔE (kcal/mol)
1	C1-O2-C3-N4 -83°; O2-C3-N4-C5 -8°; N4-C5-C6-C7 -1°; C5-C6-C7-N8 -67°; C6-C7-N8-H19 72°	0.00
2	C1-O2-C3-N4 83°; O2-C3-N4-C5 9°; N4-C5-C6-C7 0°; C5-C6-C7-N8 -68°; C6-C7-N8-H19 72°	0.13
3	C1-O2-C3-N4 69°; O2-C3-N4-C5 128°; N4-C5-C6-C7 -131°; C5-C6-C7-N8 56°; C6-C7-N8-H19 178°	2.34
4	C1-O2-C3-N4 -68°; O2-C3-N4-C5 -127°; N4-C5-C6-C7 -115°; C5-C6-C7-N8 -175°; C6-C7-N8-H19 178°	2.56
5	C1-O2-C3-N4 69°; O2-C3-N4-C5 128°; N4-C5-C6-C7 2°; C5-C6-C7-N8 180°; C6-C7-N8-H19 -59°	2.57